Conformers, computed (gas phase, atoms numbered as in the SMILES, hydrogens last, from a machine-learned potential, ±0.004 eV)

C#C[C@H]1S[C@@](N)(S(N)(=O)=O)C[C@]1(OC(F)(F)Oc1nnon1)SC

conformer: shape | energy above the lowest (eV)
1: S4-C5-N6-H27 -60°; S4-C5-S7-N8 174°; C5-S7-N8-H29 88°; C11-C12-O13-C14 -177°; C12-O13-C14-F15 86° | 0.000
2: S4-C5-N6-H27 -178°; S4-C5-S7-N8 -51°; C5-S7-N8-H29 -102°; C11-C12-O13-C14 -177°; C12-O13-C14-F15 84° | 0.034
3: S4-C5-N6-H27 40°; S4-C5-S7-N8 -53°; C5-S7-N8-H29 -128°; C11-C12-O13-C14 -170°; C12-O13-C14-F15 -160° | 0.063
4: S4-C5-N6-H27 160°; S4-C5-S7-N8 -53°; C5-S7-N8-H29 -128°; C11-C12-O13-C14 -69°; C12-O13-C14-F15 39° | 0.065
5: S4-C5-N6-H27 -58°; S4-C5-S7-N8 53°; C5-S7-N8-H29 137°; C11-C12-O13-C14 -40°; C12-O13-C14-F15 67° | 0.086

C#C[C@H]1S[C@@](N)(S(N)(=O)=O)C[C@@]1(OC(F)(F)Oc1nnon1)SC

1: S4-C5-N6-H27 -176°; S4-C5-S7-N8 -54°; C5-S7-N8-H29 -56°; C11-C12-O13-C14 78°; C12-O13-C14-F15 87° | 0.000
2: S4-C5-N6-H27 173°; S4-C5-S7-N8 60°; C5-S7-N8-H29 -94°; C11-C12-O13-C14 77°; C12-O13-C14-F15 83° | 0.004
3: S4-C5-N6-H27 172°; S4-C5-S7-N8 60°; C5-S7-N8-H29 -94°; C11-C12-O13-C14 72°; C12-O13-C14-F15 -36° | 0.015
4: S4-C5-N6-H27 53°; S4-C5-S7-N8 174°; C5-S7-N8-H29 -147°; C11-C12-O13-C14 166°; C12-O13-C14-F15 -81° | 0.043
5: S4-C5-N6-H27 51°; S4-C5-S7-N8 -65°; C5-S7-N8-H29 -121°; C11-C12-O13-C14 173°; C12-O13-C14-F15 49° | 0.084

C#C[C@H]1S[C@H](NC)C[C@@H](N(C)C/C=N/O)S1

1: S4-C5-N6-C7 171°; C8-C9-N10-C11 69°; C9-N10-C12-C13 69°; N10-C12-C13-N14 -122°; C13-N14-O15-H33 -180°; C2 on C3 equatorial; N6 on C5 axial; N10 on C9 equatorial | 0.000
2: S4-C5-N6-C7 167°; C8-C9-N10-C11 -166°; C9-N10-C12-C13 -63°; N10-C12-C13-N14 125°; C13-N14-O15-H33 -178°; C2 on C3 equatorial; N6 on C5 axial; N10 on C9 equatorial | 0.158
3: S4-C5-N6-C7 69°; C8-C9-N10-C11 38°; C9-N10-C12-C13 66°; N10-C12-C13-N14 104°; C13-N14-O15-H33 -179°; C2 on C3 equatorial; N6 on C5 axial; N10 on C9 equatorial | 0.160
4: S4-C5-N6-C7 72°; C8-C9-N10-C11 23°; C9-N10-C12-C13 72°; N10-C12-C13-N14 -3°; C13-N14-O15-H33 -176°; C2 on C3 equatorial; N6 on C5 axial; N10 on C9 equatorial | 0.167
5: S4-C5-N6-C7 164°; C8-C9-N10-C11 -170°; C9-N10-C12-C13 -157°; N10-C12-C13-N14 -120°; C13-N14-O15-H33 -180° | 0.191